Reaction energies, calculated (isolated molecules, 298.15 K, ±2 kJ/mol):

| reaction | type | heat of reaction (kJ/mol) | Gibbs energy of reaction (kJ/mol) |
| --- | --- | --- | --- |
| Fc1ccc(C=CS)cc1 + Cl → Fc1ccc(C(Cl)CS)cc1 | addition of hydrogen chloride to the C=C bond | -52.1 | -5.6 |
| OC1CCCC1Br → BrC1C=CCC1 + O | loss of water | 37.0 | -9.5 |